Enthalpies of isomers (computed, isolated molecules, 298.15 K):

C11H8F6 (±0.7 kcal/mol)

isomer: relative enthalpy (kcal/mol)
- C/C(=C\c1ccc(C(F)(F)F)cc1)C(F)(F)F: 0.0
- FC(F)(F)c1cc(C2CC2)cc(C(F)(F)F)c1: 10.0

C15H13FO2 (±0.8 kcal/mol)

- O=C(Cc1ccccc1)[C@H](O)c1ccc(F)cc1: 0.0
- O=C(Cc1ccc(F)cc1)[C@H](O)c1ccccc1: 0.2
- COc1ccc(CC(=O)c2ccc(F)cc2)cc1: 9.0
- O[C@H](/C=C/c1ccc(F)cc1)Oc1ccccc1: 16.8

C7H8ClNO (±0.2 kcal/mol)

- ClCC/N=C/c1ccco1: 0.0
- ClCC/N=C\c1ccco1: 2.3